**Calculated enthalpies of homolysis of Cc1ccc(C)[nH]1 (gas phase, 298.15 K, some bonds left out, ±0.019 eV)**

bond: radicals formed | enthalpy of homolysis (eV)
C-C: methyl radical, [CH3] + Cc1cc[c][nH]1 | 4.803
C-H: [CH2]c1ccc(C)[nH]1 + hydrogen atom, [H] | 3.739
C-H: Cc1[c]cc(C)[nH]1 + hydrogen atom, [H] | 5.167